**Conformers, calculated (gas phase, atoms numbered as in the SMILES, hydrogens last, machine-learned potential, ±0.004 eV)**

**CSCOC(=O)CCN**

conformer: shape | energy above the lowest (eV)
- 1: C1-S2-C3-O4 -69°; S2-C3-O4-C5 -177°; C3-O4-C5-O6 1°; O4-C5-C7-C8 179°; C5-C7-C8-N9 -66° | 0.000
- 2: C1-S2-C3-O4 -68°; S2-C3-O4-C5 -179°; C3-O4-C5-O6 2°; O4-C5-C7-C8 -175°; C5-C7-C8-N9 65° | 0.034
- 3: C1-S2-C3-O4 -69°; S2-C3-O4-C5 -176°; C3-O4-C5-O6 0°; O4-C5-C7-C8 175°; C5-C7-C8-N9 -64° | 0.034
- 4: C1-S2-C3-O4 -69°; S2-C3-O4-C5 170°; C3-O4-C5-O6 5°; O4-C5-C7-C8 55°; C5-C7-C8-N9 53° | 0.055
- 5: C1-S2-C3-O4 69°; S2-C3-O4-C5 -179°; C3-O4-C5-O6 -1°; O4-C5-C7-C8 178°; C5-C7-C8-N9 176° | 0.076

**CSCOC(=O)CCO**

- 1: C1-S2-C3-O4 -69°; S2-C3-O4-C5 -177°; C3-O4-C5-O6 2°; O4-C5-C7-C8 -169°; C5-C7-C8-O9 -63°; hydrogen bond O9-H···O6 2.14 Å | 0.000
- 2: C1-S2-C3-O4 70°; S2-C3-O4-C5 179°; C3-O4-C5-O6 1°; O4-C5-C7-C8 -170°; C5-C7-C8-O9 -64°; hydrogen bond O9-H···O6 2.14 Å | 0.004
- 3: C1-S2-C3-O4 76°; S2-C3-O4-C5 -103°; C3-O4-C5-O6 -3°; O4-C5-C7-C8 -67°; C5-C7-C8-O9 75° | 0.054
- 4: C1-S2-C3-O4 -71°; S2-C3-O4-C5 180°; C3-O4-C5-O6 1°; O4-C5-C7-C8 -45°; C5-C7-C8-O9 74° | 0.072
- 5: C1-S2-C3-O4 70°; S2-C3-O4-C5 177°; C3-O4-C5-O6 0°; O4-C5-C7-C8 -23°; C5-C7-C8-O9 72° | 0.072

**CSCOC(=O)CN[N+](=O)[O-]**

- 1: C1-S2-C3-O4 69°; S2-C3-O4-C5 -176°; C3-O4-C5-O6 -5°; O4-C5-C7-N8 -16°; C5-C7-N8-N9 -57° | 0.000
- 2: C1-S2-C3-O4 72°; S2-C3-O4-C5 83°; C3-O4-C5-O6 3°; O4-C5-C7-N8 170°; C5-C7-N8-N9 -65° | 0.005
- 3: C1-S2-C3-O4 -71°; S2-C3-O4-C5 180°; C3-O4-C5-O6 0°; O4-C5-C7-N8 165°; C5-C7-N8-N9 -63° | 0.018
- 4: C1-S2-C3-O4 70°; S2-C3-O4-C5 178°; C3-O4-C5-O6 0°; O4-C5-C7-N8 169°; C5-C7-N8-N9 -64° | 0.036

**CSCOC(=O)COP(=O)(O)O**

- 1: C1-S2-C3-O4 73°; S2-C3-O4-C5 -99°; C3-O4-C5-O6 -9°; O4-C5-C7-O8 -175°; C5-C7-O8-P9 63°; hydrogen bond O11-H···O6 1.97 Å | 0.000
- 2: C1-S2-C3-O4 70°; S2-C3-O4-C5 -176°; C3-O4-C5-O6 -3°; O4-C5-C7-O8 176°; C5-C7-O8-P9 70°; hydrogen bond O11-H···O6 1.93 Å | 0.064
- 3: C1-S2-C3-O4 72°; S2-C3-O4-C5 -177°; C3-O4-C5-O6 2°; O4-C5-C7-O8 -167°; C5-C7-O8-P9 -76°; hydrogen bond O12-H···O6 1.92 Å | 0.075
- 4: C1-S2-C3-O4 71°; S2-C3-O4-C5 -175°; C3-O4-C5-O6 -3°; O4-C5-C7-O8 175°; C5-C7-O8-P9 71°; hydrogen bond O11-H···O6 1.95 Å | 0.091
- 5: C1-S2-C3-O4 71°; S2-C3-O4-C5 173°; C3-O4-C5-O6 2°; O4-C5-C7-O8 -170°; C5-C7-O8-P9 -73°; hydrogen bond O12-H···O6 1.85 Å | 0.188

**CSCOC(=O)COc1ccccc1**

- 1: C1-S2-C3-O4 -69°; S2-C3-O4-C5 166°; C3-O4-C5-O6 7°; O4-C5-C7-O8 23°; C5-C7-O8-C9 63° | 0.000
- 2: C1-S2-C3-O4 71°; S2-C3-O4-C5 85°; C3-O4-C5-O6 2°; O4-C5-C7-O8 -24°; C5-C7-O8-C9 -68° | 0.031
- 3: C1-S2-C3-O4 -65°; S2-C3-O4-C5 -159°; C3-O4-C5-O6 -2°; O4-C5-C7-O8 -15°; C5-C7-O8-C9 -71° | 0.074
- 4: C1-S2-C3-O4 -69°; S2-C3-O4-C5 -177°; C3-O4-C5-O6 -2°; O4-C5-C7-O8 -23°; C5-C7-O8-C9 -69° | 0.074

**CSCOC(=O)CSC**

- 1: C1-S2-C3-O4 -65°; S2-C3-O4-C5 -78°; C3-O4-C5-O6 -11°; O4-C5-C7-S8 -80°; C5-C7-S8-C9 -63° | 0.000
- 2: C1-S2-C3-O4 73°; S2-C3-O4-C5 -101°; C3-O4-C5-O6 -7°; O4-C5-C7-S8 -85°; C5-C7-S8-C9 79° | 0.027
- 3: C1-S2-C3-O4 69°; S2-C3-O4-C5 -176°; C3-O4-C5-O6 -4°; O4-C5-C7-S8 -90°; C5-C7-S8-C9 -69° | 0.067
- 4: C1-S2-C3-O4 -70°; S2-C3-O4-C5 -176°; C3-O4-C5-O6 -2°; O4-C5-C7-S8 -92°; C5-C7-S8-C9 -71° | 0.087
- 5: C1-S2-C3-O4 81°; S2-C3-O4-C5 -97°; C3-O4-C5-O6 0°; O4-C5-C7-S8 -177°; C5-C7-S8-C9 -68° | 0.097